# Calculated conformers (isolated molecules, atoms numbered as in the SMILES, hydrogens last, ±0.1 kcal/mol)

## CC(=O)S[C@H](c1ccccc1)[C@H](O)C(=O)N[C@]1(C)CNC[C@H](C)C1

{"conformer": "1", "shape": "C1-C2-S4-C5 -177°; C2-S4-C5-C6 -84°; S4-C5-C6-C7 141°; S4-C5-C12-O13 61°; C5-C12-O13-H35 60°; N16 on C17 equatorial; C18 on C17 axial; C23 on C22 equatorial; hydrogen bond N16-H···O13 2.07 Å", "energy_above_the_lowest_kcal_per_mol": 0.00}
{"conformer": "2", "shape": "C1-C2-S4-C5 172°; C2-S4-C5-C6 84°; S4-C5-C6-C7 -72°; S4-C5-C12-O13 -45°; C5-C12-O13-H35 -103°; N16 on C17 equatorial; C18 on C17 axial; C23 on C22 equatorial; hydrogen bond O13-H···O15 1.96 Å", "energy_above_the_lowest_kcal_per_mol": 0.68}
{"conformer": "3", "shape": "C1-C2-S4-C5 -172°; C2-S4-C5-C6 -141°; S4-C5-C6-C7 -90°; S4-C5-C12-O13 42°; C5-C12-O13-H35 -36°; N16 on C17 equatorial; C18 on C17 axial; C23 on C22 equatorial; hydrogen bond N16-H···O13 2.13 Å", "energy_above_the_lowest_kcal_per_mol": 2.24}
{"conformer": "4", "shape": "C1-C2-S4-C5 176°; C2-S4-C5-C6 -84°; S4-C5-C6-C7 125°; S4-C5-C12-O13 55°; C5-C12-O13-H35 147°; N16 on C17 axial; C18 on C17 equatorial; C23 on C22 axial; hydrogen bond N16-H···O13 2.13 Å", "energy_above_the_lowest_kcal_per_mol": 2.38}
{"conformer": "5", "shape": "C1-C2-S4-C5 179°; C2-S4-C5-C6 -154°; S4-C5-C6-C7 -36°; S4-C5-C12-O13 -154°; C5-C12-O13-H35 75°; N16 on C17 axial; C18 on C17 equatorial; C23 on C22 axial; hydrogen bond N16-H···O13 2.06 Å", "energy_above_the_lowest_kcal_per_mol": 2.40}

## CC(=O)S[C@H](c1ccccc1)[C@H](O)C(=O)N[C@@]1(C)CNC[C@H](C)C1

{"conformer": "1", "shape": "C1-C2-S4-C5 -179°; C2-S4-C5-C6 -104°; S4-C5-C6-C7 83°; S4-C5-C12-O13 53°; C5-C12-O13-H35 -49°; N16 on C17 axial; C18 on C17 equatorial; C23 on C22 equatorial; hydrogen bond N16-H···O13 2.12 Å", "energy_above_the_lowest_kcal_per_mol": 0.00}
{"conformer": "2", "shape": "C1-C2-S4-C5 -165°; C2-S4-C5-C6 55°; S4-C5-C6-C7 -126°; S4-C5-C12-O13 67°; C5-C12-O13-H35 -5°; N16 on C17 equatorial; C18 on C17 axial; C23 on C22 axial; hydrogen bond O13-H···O3 1.77 Å; hydrogen bond N16-H···O13 2.06 Å", "energy_above_the_lowest_kcal_per_mol": 0.34}
{"conformer": "3", "shape": "C1-C2-S4-C5 177°; C2-S4-C5-C6 -153°; S4-C5-C6-C7 147°; S4-C5-C12-O13 -164°; C5-C12-O13-H35 -117°; N16 on C17 equatorial; C18 on C17 axial; C23 on C22 axial; hydrogen bond O13-H···O15 1.90 Å", "energy_above_the_lowest_kcal_per_mol": 1.15}
{"conformer": "4", "shape": "C1-C2-S4-C5 -171°; C2-S4-C5-C6 -142°; S4-C5-C6-C7 -61°; S4-C5-C12-O13 -52°; C5-C12-O13-H35 -98°; N16 on C17 equatorial; C18 on C17 axial; C23 on C22 axial; hydrogen bond O13-H···O15 2.00 Å", "energy_above_the_lowest_kcal_per_mol": 1.34}
{"conformer": "5", "shape": "C1-C2-S4-C5 -173°; C2-S4-C5-C6 -138°; S4-C5-C6-C7 121°; S4-C5-C12-O13 -53°; C5-C12-O13-H35 -96°; hydrogen bond O13-H···O15 2.02 Å", "energy_above_the_lowest_kcal_per_mol": 3.80}